Conformers (calculated, isolated molecules, atoms numbered as in the SMILES, hydrogens last, from a machine-learned potential, ±0.1 kcal/mol):

C=C(B(O)O)c1nc(S(=O)(=O)[C@]2(O)C[C@@]3(F)CCSC[C@H]3N2)n[nH]1:

conformer: shape | relative energy (kcal/mol)
1: C1-C2-B3-O4 0°; C2-B3-O4-H27 180°; C2-B3-O5-H28 180°; C1-C2-C6-N7 -2°; N7-C8-S9-O10 164°; C14 on C15 equatorial; F16 on C15 axial; N22 on C21 axial; hydrogen bond N24-H···O5 2.09 Å | 0.00
2: C1-C2-B3-O4 179°; C2-B3-O4-H27 180°; C2-B3-O5-H28 -180°; C1-C2-C6-N7 1°; N7-C8-S9-O10 -173°; C14 on C15 equatorial; F16 on C15 axial; N22 on C21 axial; hydrogen bond N22-H···N7 2.23 Å; hydrogen bond N24-H···O4 2.09 Å | 0.17
3: C1-C2-B3-O4 -180°; C2-B3-O4-H27 180°; C2-B3-O5-H28 180°; C1-C2-C6-N7 1°; N7-C8-S9-O10 2°; C14 on C15 equatorial; F16 on C15 axial; N22 on C21 axial; hydrogen bond N22-H···N23 2.26 Å; hydrogen bond N24-H···O4 2.09 Å | 1.19
4: C1-C2-B3-O4 156°; C2-B3-O4-H27 -6°; C2-B3-O5-H28 176°; C1-C2-C6-N7 -51°; N7-C8-S9-O10 165°; hydrogen bond O13-H···O11 2.24 Å | 2.24

C#CCCC(=O)OCP(C)C:

1: C2-C3-C4-C5 -69°; C3-C4-C5-O6 -34°; C4-C5-O7-C8 178°; C5-O7-C8-P9 101°; O7-C8-P9-C10 -52° | 0.00
2: C2-C3-C4-C5 180°; C3-C4-C5-O6 2°; C4-C5-O7-C8 -179°; C5-O7-C8-P9 102°; O7-C8-P9-C10 -50° | 0.17
3: C2-C3-C4-C5 -180°; C3-C4-C5-O6 0°; C4-C5-O7-C8 -180°; C5-O7-C8-P9 180°; O7-C8-P9-C10 -51° | 0.61
4: C2-C3-C4-C5 -70°; C3-C4-C5-O6 -30°; C4-C5-O7-C8 177°; C5-O7-C8-P9 -102°; O7-C8-P9-C10 -51° | 0.76
5: C2-C3-C4-C5 66°; C3-C4-C5-O6 46°; C4-C5-O7-C8 180°; C5-O7-C8-P9 -171°; O7-C8-P9-C10 -50° | 1.12

O/N=C/[C@H]1C[C@H](Cl)Nc2ncsc2N1:

1: H15-O1-N2-C3 -179°; N2-C3-C4-C5 -132° | 0.00
2: H15-O1-N2-C3 180°; N2-C3-C4-C5 124° | 1.21
3: H15-O1-N2-C3 180°; N2-C3-C4-C5 2° | 2.16
4: H15-O1-N2-C3 -180°; N2-C3-C4-C5 106° | 5.89

CCOc1cccc(/N=C/c2nc(NC)ccc2Cl)c1C(F)F:

1: C1-C2-O3-C4 180°; C2-O3-C4-C5 1°; C7-C8-N9-C10 46°; N9-C10-C11-N12 -178°; N12-C13-N14-C15 12° | 0.00
2: C1-C2-O3-C4 -78°; C2-O3-C4-C5 -5°; C7-C8-N9-C10 -45°; N9-C10-C11-N12 3°; N12-C13-N14-C15 11° | 1.06
3: C1-C2-O3-C4 -78°; C2-O3-C4-C5 -4°; C7-C8-N9-C10 -43°; N9-C10-C11-N12 -167°; N12-C13-N14-C15 -164° | 1.29
4: C1-C2-O3-C4 -179°; C2-O3-C4-C5 -1°; C7-C8-N9-C10 -109°; N9-C10-C11-N12 180°; N12-C13-N14-C15 -13° | 1.52
5: C1-C2-O3-C4 -180°; C2-O3-C4-C5 -1°; C7-C8-N9-C10 105°; N9-C10-C11-N12 168°; N12-C13-N14-C15 -164° | 1.64

CCOc1cccc(/N=C\c2nc(NC)ccc2Cl)c1C(F)F:

1: C1-C2-O3-C4 179°; C2-O3-C4-C5 0°; C7-C8-N9-C10 -68°; N9-C10-C11-N12 -33°; N12-C13-N14-C15 12° | 0.00
2: C1-C2-O3-C4 79°; C2-O3-C4-C5 3°; C7-C8-N9-C10 -68°; N9-C10-C11-N12 -29°; N12-C13-N14-C15 -5° | 1.24
3: C1-C2-O3-C4 -174°; C2-O3-C4-C5 -73°; C7-C8-N9-C10 -67°; N9-C10-C11-N12 -34°; N12-C13-N14-C15 12° | 1.55
4: C1-C2-O3-C4 77°; C2-O3-C4-C5 6°; C7-C8-N9-C10 -84°; N9-C10-C11-N12 -11°; N12-C13-N14-C15 -12° | 1.92
5: C1-C2-O3-C4 -75°; C2-O3-C4-C5 -10°; C7-C8-N9-C10 -80°; N9-C10-C11-N12 -15°; N12-C13-N14-C15 -11° | 2.19

COC(=O)c1cc(SC)ccc1C=O:

1: C1-O2-C3-O4 1°; O2-C3-C5-C6 24°; C6-C7-S8-C9 -2°; C11-C12-C13-O14 14° | 0.00
2: C1-O2-C3-O4 2°; O2-C3-C5-C6 27°; C6-C7-S8-C9 180°; C11-C12-C13-O14 14° | 0.10
3: C1-O2-C3-O4 1°; O2-C3-C5-C6 -151°; C6-C7-S8-C9 -1°; C11-C12-C13-O14 15° | 0.41